Bond strengths, computed (isolated molecules, 298.15 K, some bonds left out, machine-learned potential, ±0.02 eV):

CN(C)c1ccnc(C(=O)O)c1

bond	radicals formed	bond dissociation enthalpy (eV)
C-N	[CH3] + C[N]c1ccnc(C(=O)O)c1	3.329
C-H	[CH2]N(C)c1ccnc(C(=O)O)c1 + [H]	3.949
C-N	C[N]C + O=C(O)c1c[c]ccn1	4.324
C-C	CN(C)c1c[c]ncc1 + O=[C]O	4.533
C-H	CN(C)c1c[c]nc(C(=O)O)c1 + [H]	4.721
C-H	CN(C)c1[c]cnc(C(=O)O)c1 + [H]	4.900
O-H	CN(C)c1ccnc(C([O])=O)c1 + [H]	4.914
C-O	CN(C)c1ccnc([C]=O)c1 + [OH]	4.936
C-H	CN(C)c1[c]c(C(=O)O)ncc1 + [H]	4.965

CN(c1ccccc1)c1ccc(C(O)C=NO)cc1C#N

bond	radicals formed	bond dissociation enthalpy (eV)
N-O	CN(c1ccccc1)c1ccc(C(O)C=[N])cc1C#N + [OH]	2.703
C-N	[CH3] + N#Cc1cc(C(O)C=NO)ccc1[N]c1ccccc1	2.913
C-H	CN(c1ccccc1)c1ccc([C](O)C=NO)cc1C#N + [H]	3.042
C-O	CN(c1ccccc1)c1ccc([CH]C=NO)cc1C#N + [OH]	3.167
C-C	CN(c1ccccc1)c1ccc([CH]O)cc1C#N + [CH]=NO	3.483
C-C	CN(c1ccccc1)c1cc[c]cc1C#N + O[CH]C=NO	3.573
O-H	CN(c1ccccc1)c1ccc(C(O)C=N[O])cc1C#N + [H]	3.680
C-N	C[N]c1ccc(C(O)C=NO)cc1C#N + [c]1ccccc1	3.777
C-N	C[N]c1ccccc1 + N#Cc1[c]ccc(C(O)C=NO)c1	3.832
C-H	[CH2]N(c1ccccc1)c1ccc(C(O)C=NO)cc1C#N + [H]	3.971
C-H	CN(c1ccccc1)c1ccc(C(O)[C]=NO)cc1C#N + [H]	4.619
O-H	CN(c1ccccc1)c1ccc(C([O])C=NO)cc1C#N + [H]	4.684
C-H	CN(c1ccccc1)c1c[c]c(C(O)C=NO)cc1C#N + [H]	4.855
C-H	CN(c1[c]cccc1)c1ccc(C(O)C=NO)cc1C#N + [H]	4.876
C-H	CN(c1c[c]ccc1)c1ccc(C(O)C=NO)cc1C#N + [H]	4.877
C-H	CN(c1cc[c]cc1)c1ccc(C(O)C=NO)cc1C#N + [H]	4.929
C-H	CN(c1ccccc1)c1[c]cc(C(O)C=NO)cc1C#N + [H]	4.940
C-H	CN(c1ccccc1)c1ccc(C(O)C=NO)[c]c1C#N + [H]	4.989
C-C	CN(c1[c]cc(C(O)C=NO)cc1)c1ccccc1 + [C]#N	5.771

CC(=O)C(N)C(=O)OCBr

bond	radicals formed	bond dissociation enthalpy (eV)
C-C	C[C]=O + N[CH]C(=O)OCBr	2.645
C-Br	[CH2]OC(=O)C(N)C(C)=O + [Br]	2.938
C-H	CC(=O)[C](N)C(=O)OCBr + [H]	3.021
C-N	CC(=O)[CH]C(=O)OCBr + [NH2]	3.490
C-C	[CH3] + NC([C]=O)C(=O)OCBr	3.769
C-H	[CH2]C(=O)C(N)C(=O)OCBr + [H]	4.156
C-O	CC(=O)C(N)[C]=O + [O]CBr	4.168
C-H	CC(=O)C(N)C(=O)O[CH]Br + [H]	4.339
N-H	CC(=O)C([NH])C(=O)OCBr + [H]	4.417

COCCc1cccc(C(F)(F)F)c1

bond	radicals formed	bond dissociation enthalpy (eV)
C-C	[CH2]OC + [CH2]c1cccc(C(F)(F)F)c1	3.256
C-O	[CH3] + [O]CCc1cccc(C(F)(F)F)c1	3.643
C-O	C[O] + [CH2]Cc1cccc(C(F)(F)F)c1	3.752
C-H	COC[CH]c1cccc(C(F)(F)F)c1 + [H]	3.880
C-H	CO[CH]Cc1cccc(C(F)(F)F)c1 + [H]	4.123
C-H	[CH2]OCCc1cccc(C(F)(F)F)c1 + [H]	4.183
C-C	[CH2]COC + FC(F)(F)c1c[c]ccc1	4.533
C-C	COCCc1c[c]ccc1 + F[C](F)F	4.802
C-H	COCCc1[c]ccc(C(F)(F)F)c1 + [H]	4.893
C-H	COCCc1c[c]cc(C(F)(F)F)c1 + [H]	4.903
C-H	COCCc1[c]c(C(F)(F)F)ccc1 + [H]	4.931
C-H	COCCc1cc[c]c(C(F)(F)F)c1 + [H]	4.955
C-F	COCCc1cccc([C](F)F)c1 + [F]	5.190

CN(C)c1cocc1O

bond	radicals formed	bond dissociation enthalpy (eV)
C-N	[CH3] + C[N]c1cocc1O	2.821
O-H	CN(C)c1cocc1[O] + [H]	3.425
C-H	[CH2]N(C)c1cocc1O + [H]	4.001
C-N	C[N]C + Oc1[c]coc1	4.389
C-O	CN(C)c1[c]coc1 + [OH]	4.901
C-H	CN(C)c1[c]occ1O + [H]	5.151
C-H	CN(C)c1co[c]c1O + [H]	5.244

C#CCCN(C)C=CCC

bond	radicals formed	bond dissociation enthalpy (eV)
C-N	C#CCC[N]C=CCC + [CH3]	2.906
C-N	C#CC[CH2] + CCC=C[N]C	2.984
C-C	C#C[CH2] + [CH2]N(C)C=CCC	3.009
C-C	C#CCCN(C)C=C[CH2] + [CH3]	3.162
C-H	C#CCCN(C)C=C[CH]C + [H]	3.601
C-H	C#C[CH]CN(C)C=CCC + [H]	3.875
C-H	C#CCCN([CH2])C=CCC + [H]	3.943
C-H	C#CC[CH]N(C)C=CCC + [H]	4.008
C-N	C#CCC[N]C + [CH]=CCC	4.117
C-H	C#CCCN(C)C=CC[CH2] + [H]	4.397
C-C	[CH]=CN(C)CCC#C + [CH2]C	4.404
C-H	C#CCCN(C)[C]=CCC + [H]	4.625
C-H	C#CCCN(C)C=[C]CC + [H]	4.758
C-C	[C]#C + [CH2]CN(C)C=CCC	5.447
C-H	[C]#CCCN(C)C=CCC + [H]	5.779

CC(C)(C)CC=CCCl

bond	radicals formed	bond dissociation enthalpy (eV)
C-Cl	[CH2]C=CCC(C)(C)C + [Cl]	3.027
C-C	C[C](C)C + [CH2]C=CCCl	3.135
C-H	CC(C)(C)CC=C[CH]Cl + [H]	3.641
C-C	[CH3] + C[C](C)CC=CCCl	3.795
C-H	CC(C)(C)[CH]C=CCCl + [H]	3.820
C-C	[CH]=CCC(C)(C)C + [CH2]Cl	4.333
C-C	[CH2]C(C)(C)C + [CH]=CCCl	4.446
C-H	[CH2]C(C)(C)CC=CCCl + [H]	4.450
C-H	CC(C)(C)C[C]=CCCl + [H]	4.679
C-H	CC(C)(C)CC=[C]CCl + [H]	4.717

N=CCC(F)F

bond	radicals formed	bond dissociation enthalpy (eV)
C-C	[CH2]C=N + F[CH]F	3.662
C-C	[CH]=N + [CH2]C(F)F	3.922
N-H	[N]=CCC(F)F + [H]	3.930
C-H	N=C[CH]C(F)F + [H]	4.012
C-H	N=[C]CC(F)F + [H]	4.185
C-H	N=CC[C](F)F + [H]	4.414
C-F	N=CC[CH]F + [F]	5.247